Computed heats of reaction (gas phase, 298.15 K, ±0.5 to 1 kcal/mol):

{"reaction": "FC(F)CSSCC(F)F + C (methane) -> CC(F)F + CSSCC(F)F", "type": "exchange of groups with methane", "reaction_enthalpy_kcal_per_mol": 0.1, "delta_g_kcal_per_mol": -2.9}
{"reaction": "FCCSSCC1CC1 + [H][H] (hydrogen) -> CCCCSSCCF", "type": "opening of the three-membered ring with hydrogen", "reaction_enthalpy_kcal_per_mol": -35.3, "delta_g_kcal_per_mol": -27.1}
{"reaction": "FCCSSCCl + ClCl (chlorine) -> FCCSSC(Cl)Cl + Cl (hydrogen chloride)", "type": "chlorination of a saturated carbon", "reaction_enthalpy_kcal_per_mol": -24.9, "delta_g_kcal_per_mol": -24.1}
{"reaction": "Fc1ccc(CSSCCCl)cc1 + O[N+](=O)[O-] (nitric acid) -> O=[N+]([O-])c1cc(F)ccc1CSSCCCl + O (water)", "type": "nitration of the aromatic ring with nitric acid", "reaction_enthalpy_kcal_per_mol": -25.6, "delta_g_kcal_per_mol": -23.5}
{"reaction": "N#CCCSSCBr + ClCl (chlorine) -> N#CCCSSC(Cl)Br + Cl (hydrogen chloride)", "type": "chlorination of a saturated carbon", "reaction_enthalpy_kcal_per_mol": -24.3, "delta_g_kcal_per_mol": -23.5}
{"reaction": "N#CCCSSCc1ccc(F)cc1 + O (water) -> NC(=O)CCSSCc1ccc(F)cc1", "type": "addition of water to the C≡N bond", "reaction_enthalpy_kcal_per_mol": -19.1, "delta_g_kcal_per_mol": -7.5}
{"reaction": "N#CCSSCC=O + ClCl (chlorine) -> N#CC(Cl)SSCC=O + Cl (hydrogen chloride)", "type": "chlorination of a saturated carbon", "reaction_enthalpy_kcal_per_mol": -22.1, "delta_g_kcal_per_mol": -21.3}
{"reaction": "N#Cc1ccc(CSSCc2ccco2)cc1 + O[N+](=O)[O-] (nitric acid) -> N#Cc1ccc(CSSCc2cc([N+](=O)[O-])co2)cc1 + O (water)", "type": "nitration of the aromatic ring with nitric acid", "reaction_enthalpy_kcal_per_mol": -26.2, "delta_g_kcal_per_mol": -24.6}
{"reaction": "NCSSCC(N)=O + [H][H] (hydrogen) -> NC(=O)CS + NCS", "type": "cleavage of the disulfide with hydrogen", "reaction_enthalpy_kcal_per_mol": -4.1, "delta_g_kcal_per_mol": -8.3}
{"reaction": "NCSSCCC(=O)O + C (methane) -> CC(=O)O (acetic acid) + CCSSCN", "type": "exchange of groups with methane", "reaction_enthalpy_kcal_per_mol": 2.3, "delta_g_kcal_per_mol": -1.0}
{"reaction": "Nc1ccc(CSSCCCO)cc1 + C (methane) -> CCO (ethanol) + CCSSCc1ccc(N)cc1", "type": "exchange of groups with methane", "reaction_enthalpy_kcal_per_mol": 3.9, "delta_g_kcal_per_mol": 0.5}
{"reaction": "O=C(O)CCSSCO -> O=CSSCCC(=O)O + [H][H] (hydrogen)", "type": "loss of hydrogen from the alcohol", "reaction_enthalpy_kcal_per_mol": 16.9, "delta_g_kcal_per_mol": 7.5}